Computed bond lengths and angles (gas phase, atoms numbered as in the SMILES, hydrogens last)

c1cc2c(cn1)CCC[C@H]2CCC[C@H]1CC[C@@H]2CCC[C@@H]2NC1

| bond | length (Å) |
| --- | --- |
| C1:C2 | 1.385 |
| C2:C3 | 1.397 |
| C3:C4 | 1.396 |
| C4:C5 | 1.397 |
| C5:N6 | 1.330 |
| C4-C7 | 1.507 |
| C7-C8 | 1.521 |
| C8-C9 | 1.521 |
| C9-C10 | 1.528 |
| C10-C11 | 1.535 |
| C11-C12 | 1.525 |
| C12-C13 | 1.526 |
| C13-C14 | 1.532 |
| C14-C15 | 1.527 |
| C15-C16 | 1.529 |
| C16-C17 | 1.522 |
| C17-C18 | 1.538 |
| C18-C19 | 1.526 |
| C19-C20 | 1.523 |
| C20-C21 | 1.532 |
| C21-N22 | 1.449 |
| N22-C23 | 1.455 |
| N6:C1 | 1.338 |
| C23-C14 | 1.530 |
| C10-C3 | 1.517 |
| C21-C17 | 1.571 |
| C1-H24 | 1.082 |
| C2-H25 | 1.081 |
| C5-H26 | 1.085 |
| C7-H27 | 1.091 |
| C7-H28 | 1.094 |
| C8-H29 | 1.093 |
| C8-H30 | 1.090 |
| C9-H31 | 1.093 |
| C9-H32 | 1.091 |
| C10-H33 | 1.096 |
| C11-H34 | 1.094 |
| C11-H35 | 1.093 |
| C12-H36 | 1.092 |
| C12-H37 | 1.091 |
| C13-H38 | 1.094 |
| C13-H39 | 1.095 |
| C14-H40 | 1.098 |
| C15-H41 | 1.094 |
| C15-H42 | 1.095 |
| C16-H43 | 1.095 |
| C16-H44 | 1.093 |
| C17-H45 | 1.094 |
| C18-H46 | 1.094 |
| C18-H47 | 1.090 |
| C19-H48 | 1.093 |
| C19-H49 | 1.089 |
| C20-H50 | 1.095 |
| C20-H51 | 1.088 |
| C21-H52 | 1.093 |
| N22-H53 | 1.012 |
| C23-H54 | 1.094 |
| C23-H55 | 1.093 |

| angle | value (degrees) |
| --- | --- |
| C2-C1-N6 | 123.5 |
| C1-C2-C3 | 120.1 |
| C2-C3-C4 | 117.0 |
| C2-C3-C10 | 120.9 |
| C4-C3-C10 | 122.1 |
| C3-C4-C5 | 118.1 |
| C3-C4-C7 | 122.1 |
| C5-C4-C7 | 119.7 |
| C4-C5-N6 | 125.2 |
| C5-N6-C1 | 116.2 |
| C4-C7-C8 | 111.4 |
| C7-C8-C9 | 109.2 |
| C8-C9-C10 | 111.6 |
| C9-C10-C11 | 111.5 |

c1cc2c(cn1)CCCCCS2

| bond | length (Å) |
| --- | --- |
| C1:C2 | 1.388 |
| C2:C3 | 1.393 |
| C3:C4 | 1.399 |
| C4:C5 | 1.398 |
| C5:N6 | 1.332 |
| C4-C7 | 1.504 |
| C7-C8 | 1.534 |
| C8-C9 | 1.529 |
| C9-C10 | 1.536 |
| C10-C11 | 1.522 |
| C11-S12 | 1.820 |
| N6:C1 | 1.335 |
| S12-C3 | 1.771 |
| C1-H13 | 1.082 |
| C2-H14 | 1.081 |
| C5-H15 | 1.085 |
| C7-H16 | 1.091 |
| C7-H17 | 1.090 |
| C8-H18 | 1.094 |
| C8-H19 | 1.092 |
| C9-H20 | 1.093 |
| C9-H21 | 1.091 |
| C10-H22 | 1.092 |
| C10-H23 | 1.092 |
| C11-H24 | 1.091 |
| C11-H25 | 1.089 |

| angle | value (degrees) |
| --- | --- |
| C2-C1-N6 | 123.2 |
| C1-C2-C3 | 119.2 |
| C2-C3-C4 | 118.8 |
| C2-C3-S12 | 119.9 |
| C4-C3-S12 | 121.3 |
| C3-C4-C5 | 116.6 |
| C3-C4-C7 | 123.9 |
| C5-C4-C7 | 119.4 |
| C4-C5-N6 | 125.3 |
| C5-N6-C1 | 116.8 |
| C4-C7-C8 | 115.1 |
| C7-C8-C9 | 116.1 |
| C8-C9-C10 | 115.2 |
| C9-C10-C11 | 114.9 |

c1cc2c(cn1)CCN2

| bond | length (Å) |
| --- | --- |
| C1:C2 | 1.394 |
| C2:C3 | 1.386 |
| C3:C4 | 1.397 |
| C4:C5 | 1.378 |
| C5:N6 | 1.344 |
| C4-C7 | 1.507 |
| C7-C8 | 1.538 |
| C8-N9 | 1.472 |
| N6:C1 | 1.334 |
| N9-C3 | 1.387 |
| C1-H10 | 1.083 |
| C2-H11 | 1.081 |
| C5-H12 | 1.083 |
| C7-H13 | 1.092 |
| C7-H14 | 1.087 |
| C8-H15 | 1.087 |
| C8-H16 | 1.094 |
| N9-H17 | 1.007 |

| angle | value (degrees) |
| --- | --- |
| C2-C1-N6 | 125.2 |
| C1-C2-C3 | 116.5 |
| C2-C3-C4 | 119.5 |
| C2-C3-N9 | 129.9 |
| C4-C3-N9 | 110.5 |
| C3-C4-C5 | 119.0 |
| C3-C4-C7 | 108.3 |
| C5-C4-C7 | 132.7 |
| C4-C5-N6 | 122.9 |
| C5-N6-C1 | 117.0 |
| C4-C7-C8 | 101.6 |
| C7-C8-N9 | 103.3 |
| C8-N9-C3 | 107.3 |

c1cc2c(cn1)CCNCO2

| bond | length (Å) |
| --- | --- |
| C1:C2 | 1.387 |
| C2:C3 | 1.389 |
| C3:C4 | 1.397 |
| C4:C5 | 1.395 |
| C5:N6 | 1.333 |
| C4-C7 | 1.502 |
| C7-C8 | 1.528 |
| C8-N9 | 1.453 |
| N9-C10 | 1.417 |
| C10-O11 | 1.447 |
| N6:C1 | 1.335 |
| O11-C3 | 1.364 |
| C1-H12 | 1.082 |
| C2-H13 | 1.080 |
| C5-H14 | 1.084 |
| C7-H15 | 1.092 |
| C7-H16 | 1.094 |
| C8-H17 | 1.092 |
| C8-H18 | 1.090 |
| N9-H19 | 1.010 |
| C10-H20 | 1.086 |
| C10-H21 | 1.092 |

| angle | value (degrees) |
| --- | --- |
| C2-C1-N6 | 123.6 |
| C1-C2-C3 | 118.8 |
| C2-C3-C4 | 119.2 |
| C2-C3-O11 | 117.9 |
| C4-C3-O11 | 122.8 |
| C3-C4-C5 | 116.4 |
| C3-C4-C7 | 123.1 |
| C5-C4-C7 | 120.4 |
| C4-C5-N6 | 125.5 |
| C5-N6-C1 | 116.4 |
| C4-C7-C8 | 114.8 |
| C7-C8-N9 | 115.1 |
| C8-N9-C10 | 116.1 |
| N9-C10-O11 | 116.9 |